# Conformers (calculated, isolated molecules, atoms numbered as in the SMILES, hydrogens last, from a machine-learned potential, ±0.1 kcal/mol)

## OB(O)CC[C@@H](Br)[C@@H]1CO1

conformer,shape,relative energy (kcal/mol)
1,H11-O1-B2-O3 0°; O1-B2-O3-H12 179°; O1-B2-C4-C5 -95°; B2-C4-C5-C6 -58°; C4-C5-C6-Br7 180°; hydrogen bond O3-H···O10 1.89 Å,0.00
2,H11-O1-B2-O3 179°; O1-B2-O3-H12 179°; O1-B2-C4-C5 -95°; B2-C4-C5-C6 -58°; C4-C5-C6-Br7 180°; hydrogen bond O3-H···O10 1.89 Å,2.60
3,H11-O1-B2-O3 0°; O1-B2-O3-H12 175°; O1-B2-C4-C5 -24°; B2-C4-C5-C6 -59°; C4-C5-C6-Br7 -179°,2.62

## OB(O)CC[C@@H](Br)[C@H]1CO1

conformer,shape,relative energy (kcal/mol)
1,H11-O1-B2-O3 0°; O1-B2-O3-H12 -178°; O1-B2-C4-C5 16°; B2-C4-C5-C6 62°; C4-C5-C6-Br7 63°,0.00
2,H11-O1-B2-O3 0°; O1-B2-O3-H12 -1°; O1-B2-C4-C5 9°; B2-C4-C5-C6 65°; C4-C5-C6-Br7 64°,3.02
3,H11-O1-B2-O3 -1°; O1-B2-O3-H12 2°; O1-B2-C4-C5 13°; B2-C4-C5-C6 -179°; C4-C5-C6-Br7 65°,3.54